# Computed enthalpies of isomers (gas phase, 298.15 K)

## C11H20N2S (±0.01 eV)

isomer	enthalpy above the lowest of these (eV)
C1C[C@H]2CSC[C@@H]3CCNNC[C@]23C1	0.000
C1C[C@H]2CSC[C@H]3CCNNC[C@]23C1	0.008
C1C[C@H]2CSC[C@H]3CCNNC[C@@]23C1	0.015
C1C[C@H]2CSC[C@@H]3CCNNC[C@@]23C1	0.254

## C8H13N5O3 (±0.03 eV)

isomer	enthalpy above the lowest of these (eV)
CC(=O)CN(CN)CC(=O)Nc1ncon1	0.000
C[C@H](CC(=O)O)c1ncnc(NN)c1NO	0.248
CC(=O)N[C@H]1C[C@@H]([C@@](C)(O)c2nnno2)N1	0.815
CO/N=C(/[C@H](C)N)n1ncnc1C(=O)OC	0.999
CN(C/C=N/O)[C@H]1CC[C@](C#N)([N+](=O)[O-])N1	3.845

## C6H5BrO2 (±0.008 eV)

isomer	enthalpy above the lowest of these (eV)
C=C/C=C(\C=O)C(=O)Br	0.000
C=C/C=C(/C=O)C(=O)Br	0.045

## C18H30N4O2 (±0.015 eV)

isomer	enthalpy above the lowest of these (eV)
CC(C)C[C@H](C)c1nc[nH]c1NC(=O)[C@H]1CC[C@@H]2CCOC[C@H]2N1	0.000
CC(C)C[C@H](C)c1nc[nH]c1NC(=O)[C@H]1CC[C@@H]2CCOC[C@@H]2N1	0.069
CC(C)C[C@H](C)c1nc[nH]c1NC(=O)[C@H]1CC[C@H]2CCOC[C@H]2N1	0.094
CC(C)C[C@H](C)c1nc[nH]c1NC(=O)[C@H]1CC[C@H]2CCOC[C@@H]2N1	0.107

## C7H10N2 (±0.008 eV)

isomer	enthalpy above the lowest of these (eV)
N#C[C@H]1[C@H]2CCCN[C@@H]12	0.000
N#C[C@H]1[C@@H]2CCCN[C@H]12	0.025
N#C[C@H]1[C@H]2CCCN[C@H]12	1.391
N#C[C@H]1[C@@H]2CCCN[C@@H]12	1.567

## C13H24 (±0.01 eV)

isomer	enthalpy above the lowest of these (eV)
CC(C)(C)[C@]12CCCC[C@H]1CCC2	0.000
CC(C)(C)[C@]12CCCC[C@@H]1CCC2	0.437

## C15H14FN3O3 (±0.04 eV)

isomer	enthalpy above the lowest of these (eV)
Cc1cc2c(c(O)n1)[C@H](COc1cc(F)c[nH]1)O[C@@H](C#N)C2	0.000
O[C@H](c1nnc(OCn2cccc2)o1)[C@H](F)c1ccccc1	0.459
C#Cc1nc(O)c(C)cc1N(c1nocc1C=C)[C@H](F)CO	2.619

## C15H18F3N3OS2 (±0.015 eV)

isomer	enthalpy above the lowest of these (eV)
C[C@H]1[C@H]2SCC[C@@]2(N(C)C)[C@@H](O)[C@]1(C#Cc1csnn1)C(F)(F)F	0.000
C[C@H]1[C@H]2SCC[C@@]2(N(C)C)[C@H](O)[C@]1(C#Cc1csnn1)C(F)(F)F	0.022
C[C@H]1[C@H]2SCC[C@]2(N(C)C)[C@@H](O)[C@]1(C#Cc1csnn1)C(F)(F)F	0.676
C[C@H]1[C@H]2SCC[C@]2(N(C)C)[C@@H](O)[C@@]1(C#Cc1csnn1)C(F)(F)F	0.932